Relaxed molecules: calculated positions (Å); atoms in the order of the SMILES, hydrogens last

# COc1ccc(-c2ccc(C)cc2)[nH]1

27
COc1ccc(-c2ccc(C)cc2)[nH]1
C -3.898 -1.185 -3.308
O -2.531 -1.279 -2.940
C -2.234 -0.612 -1.808
C -2.978 0.130 -0.924
C -2.071 0.551 0.096
C -0.824 0.055 -0.198
C 0.453 0.198 0.487
C 1.669 0.063 -0.187
C 2.878 0.205 0.486
C 2.918 0.496 1.845
C 4.220 0.643 2.579
C 1.701 0.639 2.517
C 0.493 0.486 1.857
N -0.941 -0.646 -1.387
H -4.175 -0.145 -3.486
H -4.008 -1.759 -4.221
H -4.534 -1.602 -2.527
H -4.025 0.359 -0.997
H -2.307 1.184 0.934
H 1.679 -0.124 -1.253
H 3.806 0.099 -0.063
H 4.257 1.583 3.128
H 4.355 -0.163 3.300
H 5.063 0.619 1.890
H 1.702 0.860 3.577
H -0.435 0.574 2.405
H -0.235 -1.227 -1.800

Bonds of each atom but hydrogen, with their lengths:
C1: O2 1.419, H15 1.091, H16 1.084, H17 1.090
O2: C1 1.419, C3 1.347
C3: O2 1.347, C4 1.373, N14 1.360
C4: C3 1.373, C5 1.428, H18 1.074
C5: C4 1.428, C6 1.374, H19 1.076
C6: C5 1.374, C7 1.456, N14 1.385
C7: C6 1.456, C8 1.397, C13 1.401
C8: C7 1.397, C9 1.391, H20 1.082
C9: C8 1.391, C10 1.390, H21 1.083
C10: C9 1.390, C11 1.502, C12 1.398
C11: C10 1.502, H22 1.089, H23 1.090, H24 1.089
C12: C10 1.398, C13 1.385, H25 1.083
C13: C7 1.401, C12 1.385, H26 1.081
N14: C3 1.360, C6 1.385, H27 1.003

Aromatic bonds: C3:C4, C3:N14, C4:C5, C5:C6, C6:N14, C7:C8, C7:C13, C8:C9, C9:C10, C10:C12, C12:C13

# C=CCC(=C)/C=C/c1ccc(F)cc1

27
C=CCC(=C)/C=C/c1ccc(F)cc1
C -3.117 -1.243 1.190
C -2.105 -1.181 2.053
C -1.473 0.095 2.534
C 0.034 0.079 2.440
C 0.786 -0.027 3.547
C 0.679 0.169 1.135
C 0.036 0.276 -0.041
C 0.669 0.371 -1.357
C 2.038 0.609 -1.533
C 2.599 0.672 -2.800
C 1.776 0.503 -3.901
F 2.317 0.565 -5.129
C 0.419 0.278 -3.776
C -0.125 0.218 -2.498
H -3.542 -0.346 0.758
H -3.549 -2.189 0.895
H -1.698 -2.097 2.466
H -1.882 0.938 1.975
H -1.738 0.244 3.582
H 0.338 -0.085 4.530
H 1.865 -0.058 3.488
H 1.763 0.138 1.153
H -1.046 0.262 -0.049
H 2.676 0.757 -0.674
H 3.652 0.858 -2.943
H -0.188 0.154 -4.660
H -1.186 0.039 -2.382

Bonds of each atom but hydrogen, with their lengths:
C1: C2 1.331, H15 1.083, H16 1.081
C2: C1 1.331, C3 1.503, H17 1.084
C3: C2 1.503, C4 1.510, H18 1.091, H19 1.091
C4: C3 1.510, C5 1.342, C6 1.458
C5: C4 1.342, H20 1.082, H21 1.081
C6: C4 1.458, C7 1.345, H22 1.085
C7: C6 1.345, C8 1.463, H23 1.082
C8: C7 1.463, C9 1.401, C14 1.398
C9: C8 1.401, C10 1.387, H24 1.080
C10: C9 1.387, C11 1.385, H25 1.079
C11: C10 1.385, F12 1.343, C13 1.381
F12: C11 1.343
C13: C11 1.381, C14 1.390, H26 1.079
C14: C8 1.398, C13 1.390, H27 1.082

Double bonds: C1=C2, C4=C5, C6=C7
Aromatic bonds: C8:C9, C8:C14, C9:C10, C10:C11, C11:C13, C13:C14

# N/C=C\c1cccc(CO)c1

22
N/C=C\c1cccc(CO)c1
N -0.791 -0.990 2.890
C -0.732 -2.132 2.101
C -0.511 -2.198 0.777
C -0.328 -1.070 -0.140
C -0.756 -1.186 -1.467
C -0.590 -0.139 -2.365
C 0.009 1.047 -1.960
C 0.464 1.180 -0.649
C 1.138 2.451 -0.204
O 2.115 2.913 -1.124
C 0.297 0.124 0.244
H -1.018 -0.142 2.396
H -1.344 -1.098 3.723
H -0.850 -3.054 2.654
H -0.512 -3.186 0.337
H -1.222 -2.107 -1.791
H -0.934 -0.248 -3.385
H 0.145 1.863 -2.657
H 1.572 2.304 0.790
H 0.412 3.260 -0.131
H 2.731 2.194 -1.280
H 0.708 0.215 1.242

Bonds of each atom but hydrogen, with their lengths:
N1: C2 1.389, H12 1.007, H13 1.006
C2: N1 1.389, C3 1.344, H14 1.082
C3: C2 1.344, C4 1.465, H15 1.082
C4: C3 1.465, C5 1.399, C11 1.401
C5: C4 1.399, C6 1.389, H16 1.082
C6: C5 1.389, C7 1.389, H17 1.082
C7: C6 1.389, C8 1.394, H18 1.082
C8: C7 1.394, C9 1.506, C11 1.393
C9: C8 1.506, O10 1.419, H19 1.095, H20 1.089
O10: C9 1.419, H21 0.960
C11: C4 1.401, C8 1.393, H22 1.083

Double bond: C2=C3
Aromatic bonds: C4:C5, C4:C11, C5:C6, C6:C7, C7:C8, C8:C11